## Geometry, computed (gas phase, Å, at the energy minimum)

29
C12H15NO
H -4.25 -2.62 2.05
H -2.95 -3.58 1.36
C 1.76 0.50 -2.02
C 1.64 0.62 -0.63
H 2.92 3.75 -0.31
C 1.01 -0.47 0.18
H 2.37 1.42 -3.85
H 1.97 1.92 1.05
C -1.13 -1.52 1.03
H 1.17 -1.44 -0.31
C -3.17 -2.68 1.93
H -3.11 -1.33 0.24
C 2.06 1.81 -0.03
C 2.59 2.84 -0.79
O -1.14 -0.22 -0.94
H 1.44 -0.51 1.18
C -0.52 -0.31 0.32
H -0.70 0.48 -1.45
H -2.88 -0.55 1.80
C 2.29 1.53 -2.78
N -0.99 1.87 1.74
H -2.72 -2.79 2.91
H -0.87 -2.39 0.43
C 2.70 2.71 -2.17
H -0.63 -1.63 2.00
C -2.63 -1.44 1.22
H 1.44 -0.42 -2.50
C -0.80 0.92 1.11
H 3.12 3.51 -2.76

Structure: CCC[C@@](O)(C#N)Cc1ccccc1

26
C11H12ClNO
H 0.92 1.70 3.39
H -0.73 -2.58 -0.66
H -3.73 -0.51 -1.52
H 0.67 -0.51 2.30
C 1.26 2.72 1.53
H -0.97 -1.61 0.79
Cl 1.43 4.26 2.29
N 1.63 -1.16 -2.79
H -3.41 -1.25 0.04
H -1.58 0.35 -0.61
H 2.41 -1.87 0.49
C 1.00 1.60 2.32
H -3.13 -2.16 -1.44
C 0.98 0.24 0.32
C -3.06 -1.17 -0.99
C 1.24 1.37 -0.45
C 0.86 0.36 1.70
H 1.34 1.29 -1.52
H 1.57 3.50 -0.43
O 1.48 -2.13 0.44
C -0.68 -1.57 -0.27
C -1.63 -0.65 -1.03
C 1.26 -1.15 -1.70
C 1.37 2.62 0.16
C 0.78 -1.14 -0.30
H -1.30 -0.57 -2.07

Structure: CCC[C@@](O)(C#N)c1ccc(Cl)cc1

18
C5H10N2O
H -2.76 0.01 0.32
H 1.33 1.75 -0.96
C 1.62 0.77 -0.58
H 1.99 -1.02 1.19
C 0.97 -1.06 0.80
H -1.71 -1.34 0.75
H -1.65 0.15 1.70
C -0.81 -0.32 -1.55
H 0.32 -1.39 1.61
N 0.60 0.27 0.34
H 0.95 -1.81 -0.00
H -0.83 2.17 0.35
H 1.77 0.09 -1.43
N -0.80 -0.94 -2.53
H 2.56 0.86 -0.04
C -1.78 -0.26 0.70
C -0.73 0.36 -0.22
O -1.04 1.71 -0.47

Structure: CN(C)[C@@](C)(O)C#N

24
C6H12N2O3S
H 2.07 -0.86 -0.35
H 0.44 -0.40 -2.46
C 0.53 2.48 -0.10
H -0.67 -2.32 1.85
C -0.02 -1.44 1.95
N -1.56 -2.91 -1.11
O 2.47 0.90 -0.80
H -2.34 -0.83 0.75
H 0.43 1.91 0.82
H -0.42 2.86 -0.46
C -0.76 -2.12 -0.84
H -1.80 0.76 0.16
H 1.01 -1.76 1.96
H 1.25 3.29 0.00
H -0.25 -0.94 2.89
C -1.62 -0.01 0.90
S 1.23 1.42 -1.33
H -1.81 0.43 1.88
O 1.24 2.13 -2.57
C 0.17 -1.02 -0.42
C 0.11 0.05 -1.53
O 1.43 -1.59 -0.35
H -0.89 0.45 -1.69
N -0.23 -0.47 0.87

Structure: CN(C)[C@@](O)(C#N)CS(C)(=O)=O

30
C8H18N2OSi
H 0.65 3.70 -1.15
H 0.79 1.83 1.98
H 2.43 1.06 -2.54
H -0.19 -0.29 -1.59
C -1.00 -2.84 -0.48
N 0.41 -1.38 2.66
C -2.65 -2.01 1.04
H 2.30 0.95 1.75
C 1.66 1.74 1.34
H -2.18 -2.57 1.86
H -0.31 2.54 -2.06
O -1.55 0.56 0.74
C 0.08 2.77 -1.07
C 0.30 -0.27 -0.60
H -3.11 -1.12 1.44
H 2.22 2.68 1.39
H -0.38 -3.30 0.30
Si 1.17 1.40 -0.42
H -1.76 -3.56 -0.78
C -0.11 -0.96 1.72
N -1.68 -1.64 0.00
H 3.37 0.49 -1.15
H -2.11 0.69 -0.03
C -0.78 -0.59 0.44
H -3.41 -2.63 0.58
H 1.05 -1.06 -0.61
H -0.39 -2.62 -1.35
H -0.76 2.95 -0.41
H 3.25 2.22 -1.49
C 2.70 1.28 -1.50

Structure: CN(C)[C@@](O)(C#N)C[Si](C)(C)C

31
C12H13F3N2O
C -0.89 -1.18 -0.83
C 2.62 -1.33 0.62
H -1.01 -2.26 -0.77
H -1.67 1.09 -1.96
N -1.95 0.86 0.13
H 2.83 1.65 -0.97
C -3.22 -1.20 -0.06
H 0.89 -2.60 0.63
C 1.31 -1.67 0.28
H -2.54 1.04 2.13
F 5.44 -0.37 -0.37
H 0.51 1.06 -1.55
H -2.38 2.46 -1.12
H -3.37 1.03 -1.45
C 3.16 -0.14 0.17
C 0.54 -0.81 -0.51
H -3.88 1.17 0.98
C 4.58 0.20 0.50
C -2.82 1.42 1.16
H -1.16 -0.88 -1.84
C -2.37 1.37 -1.17
F 4.81 1.51 0.46
C 2.40 0.72 -0.62
O -1.53 -0.99 1.49
F 4.93 -0.23 1.72
H 3.21 -2.00 1.23
H -0.65 -0.64 1.65
C 1.10 0.38 -0.95
C -1.88 -0.59 0.19
N -4.27 -1.58 -0.35
H -2.71 2.50 1.15

Structure: CN(C)[C@@](O)(C#N)Cc1ccc(C(F)(F)F)cc1